Deprotonation enthalpies of O=C(NC([N+](=O)[O-])C(F)(F)F)c1ccccc1, calculated (isolated molecules, 298.15 K, machine-learned potential, ±0.6 kcal/mol):

ion formed: atom; deprotonation enthalpy (kcal/mol)
- O=C([N-]C([N+](=O)[O-])C(F)(F)F)c1ccccc1: N; 328.5
- O=C(N[C-]([N+](=O)[O-])C(F)(F)F)c1ccccc1: C; 332.9